Electron affinities of radicals (calculated, isolated molecules, 298.15 K, from a machine-learned potential, ±0.5 kcal/mol)

radical        anion           electron affinity (kcal/mol)
C=CCCC[CH]C=O  C=CCCC[CH-]C=O  42.9